# Reaction thermochemistry, calculated (gas phase, 298.15 K, machine-learned potential, ±4 kJ/mol)

reaction	type	heat of reaction (kJ/mol)	ΔG (kJ/mol)
C=COC(C=CCC(C)=O)c1ccccc1 + NO -> C=COC(C=CCC(C)=NO)c1ccccc1 + O	oxime formation	-47	-40
C=COC(C=CCC(C)=O)c1ccccc1 + C=CC=C -> CC(=O)CC=CC(OC1CC=CCC1)c1ccccc1	Diels-Alder reaction with 1,3-butadiene	-160	-98
C=COC(C=CCC)C(C)(C)C + Br -> C=COC(CC(Br)CC)C(C)(C)C	addition of hydrogen bromide to the C=C bond	-74	-27
C=COC(C=CCC)C(C)(C)C + [H][H] -> CCC=CC(OCC)C(C)(C)C	hydrogenation of the C=C bond	-115	-83
C=COC(C=CCCO)c1ccc(F)cc1 + O -> CC(O)OC(C=CCCO)c1ccc(F)cc1	addition of water to the C=C bond	-65	-21
C=COC(C=CCCO)c1ccc(F)cc1 + BrBr -> OCCC=CC(OC(Br)CBr)c1ccc(F)cc1	addition of bromine to the C=C bond	-118	-68
C=COC(C=CCCl)c1ccc(C)cc1 + C=CC=C -> Cc1ccc(C(C=CCCl)OC2CC=CCC2)cc1	Diels-Alder reaction with 1,3-butadiene	-161	-98
C=COC(C=CCCl)c1ccc(C)cc1 + O[N+](=O)[O-] -> C=COC(C=CCCl)c1ccc(C)cc1[N+](=O)[O-] + O	nitration of the aromatic ring with nitric acid	-121	-112
C=COC(C=CCCl)c1ccc(F)cc1 + O[N+](=O)[O-] -> C=COC(C=CCCl)c1ccc(F)cc1[N+](=O)[O-] + O	nitration of the aromatic ring with nitric acid	-109	-100
C=COC(C=CCCl)c1ccc(F)cc1 + O -> C=COC(C=CCO)c1ccc(F)cc1 + Cl	exchange of chlorine for hydroxyl	27	28
C=COC(C=CCN)c1ccc(N)cc1 + ClCl -> C=COC(C=CCN)c1ccc(N)cc1Cl + Cl	chlorination of the aromatic ring	-125	-122
C=COC(C=CCN)c1ccc(N)cc1 + ClCl -> C=COC(C=CC(N)Cl)c1ccc(N)cc1 + Cl	chlorination of a saturated carbon	-146	-142